**Calculated conformers of CS(=O)(=O)OCc1ccc(C(F)(F)F)cc1 (gas phase, atoms numbered as in the SMILES, hydrogens last, from a machine-learned potential, ±0.4 kJ/mol)**

conformer	shape	relative energy (kJ/mol)
1	C1-S2-O5-C6 -96°; S2-O5-C6-C7 75°; O5-C6-C7-C8 -107°; C9-C10-C11-F12 -99°	0.00
2	C1-S2-O5-C6 -180°; S2-O5-C6-C7 180°; O5-C6-C7-C8 -89°; C9-C10-C11-F12 -89°	5.20
3	C1-S2-O5-C6 180°; S2-O5-C6-C7 -178°; O5-C6-C7-C8 89°; C9-C10-C11-F12 32°	5.24
4	C1-S2-O5-C6 -176°; S2-O5-C6-C7 121°; O5-C6-C7-C8 -70°; C9-C10-C11-F12 119°	5.26
5	C1-S2-O5-C6 -180°; S2-O5-C6-C7 -174°; O5-C6-C7-C8 -132°; C9-C10-C11-F12 179°	6.30